## Conformers, calculated (gas phase, atoms numbered as in the SMILES, hydrogens last, ±0.4 kJ/mol)

### CC(=O)C/C=C/[C@H]1C[C@@H]1C1CCC1

conformer	shape	energy above the lowest (kJ/mol)
1	C1-C2-C4-C5 -80°; C2-C4-C5-C6 114°; C5-C6-C7-C8 147°; C8-C9-C10-C11 -33°	0.00
2	C1-C2-C4-C5 -167°; C2-C4-C5-C6 126°; C5-C6-C7-C8 19°; C8-C9-C10-C11 -162°	2.76
3	C1-C2-C4-C5 167°; C2-C4-C5-C6 -126°; C5-C6-C7-C8 -94°; C8-C9-C10-C11 -163°	3.44
4	C1-C2-C4-C5 49°; C2-C4-C5-C6 111°; C5-C6-C7-C8 18°; C8-C9-C10-C11 93°	4.56
5	C1-C2-C4-C5 -47°; C2-C4-C5-C6 -111°; C5-C6-C7-C8 -93°; C8-C9-C10-C11 91°	5.49

### CC(=O)C/C=C\[C@H]1C[C@H]1C1CCC1

conformer	shape	energy above the lowest (kJ/mol)
1	C1-C2-C4-C5 69°; C2-C4-C5-C6 69°; C5-C6-C7-C8 167°; C8-C9-C10-C11 -100°	0.00
2	C1-C2-C4-C5 -170°; C2-C4-C5-C6 137°; C5-C6-C7-C8 -159°; C8-C9-C10-C11 -96°	1.86
3	C1-C2-C4-C5 -68°; C2-C4-C5-C6 -80°; C5-C6-C7-C8 154°; C8-C9-C10-C11 156°	2.08
4	C1-C2-C4-C5 78°; C2-C4-C5-C6 -110°; C5-C6-C7-C8 -162°; C8-C9-C10-C11 -97°	3.82
5	C1-C2-C4-C5 -174°; C2-C4-C5-C6 -109°; C5-C6-C7-C8 -162°; C8-C9-C10-C11 -95°	7.26